Distorted molecules, computed forces (eV/Å, ±0.009) and positions (Å). Atoms in the order of the SMILES, hydrogens last

COC(=O)C[C@H](CC=O)C(=O)OC

Energy above the relaxed shape: 0.373 eV

{"atoms": ["C", "O", "C", "O", "C", "C", "C", "C", "O", "C", "O", "O", "C", "H", "H", "H", "H", "H", "H", "H", "H", "H", "H", "H", "H"],
 "forces": [[-0.015, 0.012, 0.004], [0.008, 0.018, -0.011], [0.084, -0.06, 0.09], [-0.014, -0.01, -0.022], [4.155, -3.696, 2.593], [0.094, -0.068, 0.057], [-0.023, -0.021, 0.021], [-0.015, 0.024, -0.028], [0.009, -0.034, 0.004], [-0.003, 0.008, 0.003], [0.0, 0.003, -0.001], [0.001, 0.016, -0.005], [0.013, 0.013, 0.022], [-0.003, -0.003, -0.006], [0.012, -0.006, 0.004], [-0.004, -0.002, 0.002], [0.062, -0.048, 0.062], [-4.375, 3.875, -2.767], [0.005, -0.003, -0.013], [0.008, 0.003, 0.002], [0.007, 0.004, -0.008], [0.001, -0.004, 0.008], [-0.004, -0.003, -0.017], [-0.004, -0.003, 0.004], [0.0, -0.016, 0.003]],
 "positions": [[-2.947, -2.787, -0.311], [-2.214, -1.764, -0.993], [-1.448, -1.007, -0.197], [-1.373, -1.156, 0.997], [-0.716, 0.047, -0.983], [0.212, 0.854, -0.094], [0.918, 1.964, -0.87], [0.008, 3.083, -1.297], [-1.163, 3.16, -1.016], [1.27, -0.048, 0.498], [1.699, -1.043, -0.031], [1.725, 0.427, 1.664], [2.755, -0.366, 2.263], [-3.507, -3.305, -1.079], [-2.265, -3.466, 0.193], [-3.616, -2.346, 0.423], [-0.159, -0.45, -1.777], [-1.367, 0.619, -1.392], [-0.352, 1.298, 0.725], [1.706, 2.42, -0.262], [1.416, 1.568, -1.759], [0.491, 3.873, -1.9], [2.999, 0.129, 3.196], [3.624, -0.414, 1.612], [2.389, -1.372, 2.446]]}

Bond to hydrogen, length, relaxed length, force on H away from its neighbour:
C1–H14 1.082 1.082 0.007
C1–H15 1.086 1.086 0.013
C1–H16 1.087 1.087 0.003
C5–H17 1.090 1.090 0.008
C5–H18 0.958 1.089 6.466
C6–H19 1.089 1.089 -0.014
C7–H20 1.095 1.095 0.008
C7–H21 1.093 1.093 0.008
C8–H22 1.105 1.105 -0.007
C13–H23 1.084 1.084 -0.017
C13–H24 1.087 1.087 -0.005
C13–H25 1.086 1.086 0.015

Fc1ccc(-c2ccc(-c3ccncc3)[nH]2)cc1

Energy above the relaxed shape: 6.242 eV

{"atoms": ["F", "C", "C", "C", "C", "C", "C", "C", "C", "C", "C", "C", "N", "C", "C", "N", "C", "C", "H", "H", "H", "H", "H", "H", "H", "H", "H", "H", "H"],
 "forces": [[5.876, -2.103, -1.105], [-11.178, 2.069, 2.928], [-2.017, 10.071, -5.99], [4.128, -9.183, 3.712], [-4.66, 5.96, -2.243], [-1.884, -1.501, 4.287], [-0.723, 2.046, -2.256], [3.277, -3.002, 1.528], [0.501, 1.053, 1.284], [0.732, -2.407, 0.881], [0.092, -8.04, 9.477], [1.891, 2.727, -5.516], [-6.141, 4.519, 0.712], [4.574, -6.997, 3.277], [1.18, 1.33, -3.544], [-3.811, 4.154, -7.245], [5.265, 2.288, -3.314], [0.297, -3.009, 0.338], [2.871, -5.955, 5.214], [1.081, 0.978, -1.331], [-0.174, -0.328, 0.777], [-1.268, 0.787, -0.693], [-0.95, 7.254, -6.768], [0.132, -1.124, 1.334], [0.843, 0.98, -1.528], [-1.321, 0.954, 0.503], [1.841, -2.606, 4.433], [-0.77, -1.991, 0.957], [0.316, 1.079, -0.109]],
 "positions": [[5.651, -2.008, -1.779], [4.544, -1.528, -1.653], [3.508, -2.261, -0.75], [2.236, -1.505, -0.465], [1.896, -0.559, -1.237], [0.601, 0.094, -1.11], [-0.269, 0.733, -1.91], [-1.494, 1.162, -1.246], [-1.383, 0.562, 0.007], [-2.326, 0.724, 1.182], [-3.415, 1.599, 1.193], [-4.336, 1.513, 2.4], [-4.124, 0.677, 3.357], [-3.154, -0.075, 3.298], [-2.202, -0.212, 2.34], [-0.085, -0.045, 0.179], [2.695, 0.111, -2.071], [4.038, -0.31, -2.271], [3.889, -2.864, -0.154], [1.539, -2.005, 0.298], [-0.024, 1.01, -2.953], [-2.285, 1.711, -1.622], [-3.425, 2.269, 0.574], [-5.117, 2.298, 2.249], [-3.194, -0.818, 4.193], [-1.381, -0.989, 2.303], [0.048, -0.448, 0.991], [2.552, 1.133, -2.584], [4.64, 0.001, -3.098]]}

Bond to hydrogen, length, relaxed length, force on H away from its neighbour:
C3–H19 0.930 1.080 8.383
C4–H20 1.148 1.082 -1.967
C7–H21 1.107 1.077 -0.853
C8–H22 1.034 1.076 1.640
C11–H23 0.912 1.080 9.931
C12–H24 1.118 1.082 -1.062
C14–H25 1.164 1.083 -1.830
C15–H26 1.131 1.082 -1.631
N16–H27 0.916 1.004 5.342
C17–H28 1.152 1.081 -2.096
C18–H29 1.069 1.080 0.576